## Computed reaction energies (isolated molecules, 298.15 K, ±3 kJ/mol)

{"reaction": "COC(=O)CC=CC(=O)CC(C)(C)C + Br (hydrogen bromide) -> COC(=O)CC(Br)CC(=O)CC(C)(C)C", "type": "addition of hydrogen bromide to the C=C bond", "heat_of_reaction_kj_per_mol": -71}
{"reaction": "COC(=O)CC=CC(=O)CC(C)(C)C + C (methane) -> CC(C)C (isobutane) + CCC(=O)C=CCC(=O)OC", "type": "exchange of groups with methane", "heat_of_reaction_kj_per_mol": 16}
{"reaction": "COC(=O)CC=CC(=O)CC(C)=O + O (water) -> COC(=O)CC=CC(O)(O)CC(C)=O", "type": "hydration of the carbonyl group", "heat_of_reaction_kj_per_mol": -31}
{"reaction": "COC(=O)CC=CC(=O)CC(C)=O + O (water) -> COC(=O)CCC(O)C(=O)CC(C)=O", "type": "addition of water to the C=C bond", "heat_of_reaction_kj_per_mol": -51}
{"reaction": "COC(=O)CC=CC(=O)CC(F)(F)F + C#N (hydrogen cyanide) -> COC(=O)CC=CC(O)(C#N)CC(F)(F)F", "type": "addition of hydrogen cyanide to the carbonyl group", "heat_of_reaction_kj_per_mol": -28}
{"reaction": "COC(=O)CC=CC(=O)CC(F)(F)F + ClCl (chlorine) -> O=C(C=CCC(=O)OCCl)CC(F)(F)F + Cl (hydrogen chloride)", "type": "chlorination of a saturated carbon", "heat_of_reaction_kj_per_mol": -116}
{"reaction": "COC(=O)CC=CC(=O)CC(N)=O + C#N (hydrogen cyanide) -> COC(=O)CC=CC(O)(C#N)CC(N)=O", "type": "addition of hydrogen cyanide to the carbonyl group", "heat_of_reaction_kj_per_mol": -37}
{"reaction": "COC(=O)CC=CC(=O)CC(N)=O + Cl (hydrogen chloride) -> COC(=O)CCC(Cl)C(=O)CC(N)=O", "type": "addition of hydrogen chloride to the C=C bond", "heat_of_reaction_kj_per_mol": -46}
{"reaction": "COC(=O)CC=CC(=O)CC1CC1 + [H][H] (hydrogen) -> COC(=O)CC=CC(=O)CC(C)C", "type": "opening of the three-membered ring with hydrogen", "heat_of_reaction_kj_per_mol": -160}
{"reaction": "COC(=O)CC=CC(=O)CC1CC1 + O (water) -> COC(=O)CCC(O)C(=O)CC1CC1", "type": "addition of water to the C=C bond", "heat_of_reaction_kj_per_mol": -47}
{"reaction": "COC(=O)CC=CC(=O)CCO + Cl (hydrogen chloride) -> COC(=O)CCC(Cl)C(=O)CCO", "type": "addition of hydrogen chloride to the C=C bond", "heat_of_reaction_kj_per_mol": -51}
{"reaction": "COC(=O)CC=CC(=O)CCO + ClCl (chlorine) -> COC(=O)CC=CC(=O)C(Cl)CO + Cl (hydrogen chloride)", "type": "chlorination of a saturated carbon", "heat_of_reaction_kj_per_mol": -113}